Effects of one substituent (calculated, isolated molecules, 298.15 K, ±0.5 kcal/mol)

Bond dissociation enthalpy:

| substituent | molecule | product | bond dissociation enthalpy (kcal/mol) |
| --- | --- | --- | --- |
| carboxy | CC(C)(CC(F)(F)F)C(=O)O | [CH3] + C[C](CC(F)(F)F)C(=O)O | 79.7 |
| methoxycarbonyl | COC(=O)C(C)(C)CC(F)(F)F | COC(=O)[C](C)CC(F)(F)F + [CH3] | 80.1 |
| cyclopropyl | CC(C)(CC(F)(F)F)C1CC1 | [CH3] + C[C](CC(F)(F)F)C1CC1 | 82.5 |
| ethyl | CCC(C)(C)CC(F)(F)F | CC[C](C)CC(F)(F)F + [CH3] | 84.9 |
| methyl | CC(C)(C)CC(F)(F)F | [CH3] + C[C](C)CC(F)(F)F | 85.1 |

| substituent | molecule | product | bond dissociation enthalpy (kcal/mol) |
| --- | --- | --- | --- |
| ethyl | CCCC(=O)N(C)Cc1ccccc1 | CCC[C]=O + C[N]Cc1ccccc1 | 91.3 |
| methoxy | COCC(=O)N(C)Cc1ccccc1 | COC[C]=O + C[N]Cc1ccccc1 | 91.6 |
| chloro | CN(Cc1ccccc1)C(=O)CCl | C[N]Cc1ccccc1 + O=[C]CCl | 91.7 |
| vinyl | C=CCC(=O)N(C)Cc1ccccc1 | C=CC[C]=O + C[N]Cc1ccccc1 | 91.8 |
| aminomethyl | CN(Cc1ccccc1)C(=O)CCN | C[N]Cc1ccccc1 + NCC[C]=O | 92.6 |

Deprotonation enthalpy:

| substituent | molecule | product | deprotonation enthalpy (kcal/mol) |
| --- | --- | --- | --- |
| hydroxymethyl | O=C(NCS)NCCO | O=C([N-]CCO)NCS | 346.1 |
| methylthio | CSCNC(=O)NCS | CSC[N-]C(=O)NCS | 346.9 |
| phenyl | O=C(NCS)NCc1ccccc1 | O=C([N-]Cc1ccccc1)NCS | 348.5 |
| amino | NCNC(=O)NCS | NC[N-]C(=O)NCS | 351.8 |
| ethyl | CCCNC(=O)NCS | CCC[N-]C(=O)NCS | 353.7 |